Conformers, calculated (gas phase, atoms numbered as in the SMILES, hydrogens last, from a machine-learned potential, ±0.1 kcal/mol)

CC(=O)Cc1cccc(F)c1

conformer,shape,energy above the lowest (kcal/mol)
1,C1-C2-C4-C5 64°; C2-C4-C5-C6 68°,0.00
2,C1-C2-C4-C5 -174°; C2-C4-C5-C6 -83°,0.91
3,C1-C2-C4-C5 0°; C2-C4-C5-C6 90°,0.98

C=C(C(=O)O)c1onnc1CN

conformer,shape,energy above the lowest (kcal/mol)
1,C1-C2-C3-O4 -166°; C2-C3-O5-H15 -178°; C1-C2-C6-O7 29°; N9-C10-C11-N12 79°; C10-C11-N12-H18 61°,0.00
2,C1-C2-C3-O4 153°; C2-C3-O5-H15 176°; C1-C2-C6-O7 -26°; N9-C10-C11-N12 133°; C10-C11-N12-H18 -72°,0.51
3,C1-C2-C3-O4 -166°; C2-C3-O5-H15 -177°; C1-C2-C6-O7 26°; N9-C10-C11-N12 80°; C10-C11-N12-H18 74°; hydrogen bond N12-H···O4 2.28 Å,1.40
4,C1-C2-C3-O4 -13°; C2-C3-O5-H15 -179°; C1-C2-C6-O7 139°; N9-C10-C11-N12 -95°; C10-C11-N12-H18 61°,1.53
5,C1-C2-C3-O4 -169°; C2-C3-O5-H15 -178°; C1-C2-C6-O7 27°; N9-C10-C11-N12 -38°; C10-C11-N12-H18 -60°,1.61

C#CN1CCO[C@@H](CO)C1

conformer,shape,energy above the lowest (kcal/mol)
1,O6-C7-C8-O9 -59°; C7-C8-O9-H19 51°,0.00
2,O6-C7-C8-O9 59°; C7-C8-O9-H19 -54°,0.14
3,O6-C7-C8-O9 -178°; C7-C8-O9-H19 178°,1.79
4,O6-C7-C8-O9 -176°; C7-C8-O9-H19 74°,1.91
5,O6-C7-C8-O9 -51°; C7-C8-O9-H19 38°; hydrogen bond O9-H···O6 2.23 Å,2.29

C=C/C=C(/C(=O)CCl)P(C)C

conformer,shape,energy above the lowest (kcal/mol)
1,C1-C2-C3-C4 -180°; C3-C4-C5-O6 -168°; C4-C5-C7-Cl8 66°; C3-C4-P9-C10 -134°,0.00
2,C1-C2-C3-C4 -178°; C3-C4-C5-O6 -167°; C4-C5-C7-Cl8 174°; C3-C4-P9-C10 -136°,1.10
3,C1-C2-C3-C4 -175°; C3-C4-C5-O6 135°; C4-C5-C7-Cl8 -57°; C3-C4-P9-C10 170°,1.73
4,C1-C2-C3-C4 -179°; C3-C4-C5-O6 26°; C4-C5-C7-Cl8 55°; C3-C4-P9-C10 55°,3.05

O=CCCC1CC1

conformer,shape,energy above the lowest (kcal/mol)
1,O1-C2-C3-C4 -5°; C2-C3-C4-C5 -70°; C3-C4-C5-C6 -82°,0.00
2,O1-C2-C3-C4 -1°; C2-C3-C4-C5 179°; C3-C4-C5-C6 -82°,0.08
3,O1-C2-C3-C4 13°; C2-C3-C4-C5 80°; C3-C4-C5-C6 -86°,0.50
4,O1-C2-C3-C4 129°; C2-C3-C4-C5 -65°; C3-C4-C5-C6 86°,0.73
5,O1-C2-C3-C4 120°; C2-C3-C4-C5 176°; C3-C4-C5-C6 -82°,0.87

C=C(C)[C@@H]1NC(=O)[C@H]1S

conformer,shape,energy above the lowest (kcal/mol)
1,C1-C2-C4-N5 0°; C6-C8-S9-H18 -45°,0.00
2,C1-C2-C4-N5 3°; C6-C8-S9-H18 39°,0.16
3,C1-C2-C4-N5 -138°; C6-C8-S9-H18 -44°,0.58
4,C1-C2-C4-N5 -140°; C6-C8-S9-H18 40°,0.63
5,C1-C2-C4-N5 -141°; C6-C8-S9-H18 175°,1.22